## Vibrations (computed, isolated molecules, harmonic)

### C=C[C@H](c1ncco1)[C@H]1C[C@@H](N(C)c2ccccc2)OCS1, C17H20N2O2S

Vibrational wavenumbers, cm⁻¹: 12, 22, 29, 48, 64, 69, 70, 78, 121, 129, 152, 173, 183, 226, 249, 266, 284, 295, 353, 361, 378, 385, 419, 438, 473, 483, 522, 532, 598, 622, 624, 631, 662, 704, 707, 735, 756, 766, 780, 808, 834, 838, 861, 875, 897, 924, 940, 943, 964, 976, 981, 992, 995, 1014, 1015, 1029, 1054, 1067, 1084, 1095, 1105, 1109, 1115, 1130, 1141, 1153, 1166, 1169, 1173, 1190, 1208, 1214, 1242, 1272, 1290, 1304, 1315, 1322, 1328, 1340, 1343, 1356, 1372, 1384, 1402, 1420, 1446, 1461, 1469, 1469, 1480, 1492, 1512, 1524, 1542, 1561, 1609, 1627, 1653, 1691, 2994, 3010, 3024, 3038, 3041, 3065, 3096, 3102, 3132, 3135, 3145, 3162, 3179, 3185, 3199, 3206, 3212, 3240, 3276, 3308
Zero-point energy: 216.5 kcal/mol
Entropy at 298.15 K (vibrations below 60 cm^-1 counted as 60): 627.6 J/(mol K)
Rotational constants (GHz): 0.435, 0.145, 0.121

### C=C[C@H](c1ncco1)[C@@H]1C[C@H](N(C)c2ccccc2)OCS1, C17H20N2O2S

Vibrational wavenumbers, cm⁻¹: 16, 24, 37, 52, 62, 68, 75, 98, 116, 145, 172, 207, 216, 239, 260, 271, 294, 322, 344, 357, 402, 417, 423, 441, 453, 494, 511, 543, 594, 619, 624, 627, 653, 708, 721, 742, 753, 768, 775, 804, 821, 841, 866, 874, 909, 926, 929, 947, 958, 964, 979, 985, 997, 1015, 1020, 1028, 1051, 1068, 1085, 1098, 1101, 1106, 1119, 1128, 1141, 1154, 1155, 1162, 1173, 1203, 1211, 1226, 1254, 1271, 1284, 1288, 1298, 1312, 1322, 1337, 1339, 1342, 1365, 1377, 1390, 1393, 1438, 1461, 1463, 1474, 1482, 1488, 1503, 1528, 1536, 1566, 1625, 1630, 1652, 1692, 3002, 3018, 3022, 3028, 3050, 3079, 3105, 3111, 3133, 3144, 3150, 3155, 3178, 3185, 3194, 3208, 3219, 3240, 3276, 3307
Zero-point energy: 216.7 kcal/mol
Entropy at 298.15 K (vibrations below 60 cm^-1 counted as 60): 618.7 J/(mol K)
Rotational constants (GHz): 0.615, 0.119, 0.116